## Electron affinities of radicals, computed (isolated molecules, 298.15 K, machine-learned potential, ±0.5 kcal/mol)

radical,anion,electron affinity (kcal/mol)
CC[N]c1cccc(Cc2ccccc2)c1,CC[N-]c1cccc(Cc2ccccc2)c1,40.8
[CH2]C(=O)CC=CC(=O)CBr,[CH2-]C(=O)CC=CC(=O)CBr,55.9
CC(=O)[CH]C=CC(=O)CBr,CC(=O)[CH-]C=CC(=O)CBr,64.4
CC(=O)CC=CC(=O)[CH]Br,CC(=O)CC=CC(=O)[CH-]Br,56.4
[C]#Cc1ccc(C)s1,[C-]#Cc1ccc(C)s1,69.5
[CH2]S(=O)C(=C)C1CC1,C=C(C1CC1)S([CH2-])=O,43.1
[C]#CCC(=C)C1CO1,[C-]#CCC(=C)C1CO1,72.6
CSC1CCN(C([O])=O)C(=O)C1,CSC1CCN(C(=O)[O-])C(=O)C1,84.5
CSC1[CH]C(=O)N(C(=O)O)CC1,CSC1[CH-]C(=O)N(C(=O)O)CC1,64.6